**Reaction enthalpies from bond strengths, calculated (isolated molecules, 298.15 K, bond dissociation enthalpies in kJ/mol, ±2 kJ/mol)**

NC(=O)C1COC(=O)C1 + water (O) -> hydroxylamine (NO) + O=CC1COC(=O)C1
Broken: N-C in NC(=O)C1COC(=O)C1 421.1, O-H in water (O) 496.4
Formed: N-O in hydroxylamine (NO) 265.9, C-H in O=CC1COC(=O)C1 376.9
ΔH = 917.5 - 642.8 = 274.7 kJ/mol

NC(=O)C1COC(=O)C1Br + methane (C) -> acetamide (CC(N)=O) + O=C1OCCC1Br
Broken: C-C in NC(=O)C1COC(=O)C1Br 345.4, C-H in methane (C) 438.0
Formed: C-C in acetamide (CC(N)=O) 366.9, C-H in O=C1OCCC1Br 404.8
ΔH = 783.4 - 771.7 = 11.7 kJ/mol